## Calculated geometry (gas phase, Å, at the energy minimum)

### C[Si](C)(C)[C@H](Br)S(=O)(=O)c1cnon1, C6H11BrN2O3SSi

Rotational constants (GHz): 0.717, 0.326, 0.272

25
C[Si](C)(C)[C@H](Br)S(=O)(=O)c1cnon1 C6H11BrN2O3SSi
H -2.983 0.736 -1.375
H -2.293 1.553 -2.779
H 1.130 -1.301 4.029
C 1.032 -2.008 1.888
H 0.346 2.679 0.459
Si -0.530 1.036 -1.157
C -0.570 2.575 -0.122
C -0.357 -0.494 0.010
N 0.891 -3.202 1.387
H 0.737 1.793 -3.108
O 0.808 -4.032 2.460
O 2.186 -0.826 -0.119
H -2.118 -0.191 -2.607
Br -1.820 -0.525 1.285
C 0.900 1.030 -2.344
H -0.421 -1.422 -0.559
H 1.000 0.067 -2.844
O 1.310 0.520 1.779
H -0.670 3.449 -0.768
C -2.133 0.750 -2.056
S 1.187 -0.573 0.868
C 1.036 -2.088 3.303
N 0.903 -3.337 3.640
H 1.842 1.240 -1.841
H -1.411 2.569 0.571

### C[Si](C)(C)[C@H](Br)c1ccc(CO)cc1N, C11H18BrNOSi

Rotational constants (GHz): 0.659, 0.240, 0.214

33
C[Si](C)(C)[C@H](Br)c1ccc(CO)cc1N C11H18BrNOSi
H -2.172 -3.341 1.247
Si -1.651 -0.925 1.510
C -2.469 -0.375 -0.071
C -2.278 -2.602 2.043
H -2.084 0.599 -0.377
H 0.628 1.244 1.954
H -1.727 -2.962 2.913
H 1.232 -2.234 -1.145
H 3.773 2.563 -2.635
H -1.360 0.081 3.761
C 0.194 -1.226 1.088
Br 1.295 -1.130 2.748
C 1.386 1.604 -1.158
H 1.455 1.980 -4.094
H -3.017 0.218 3.178
H 2.893 0.964 -4.119
H 0.265 -2.286 0.847
N 0.421 1.669 1.061
H 0.707 2.636 1.049
C 1.760 -0.490 -2.270
C -1.969 0.294 2.882
C 1.809 0.901 -2.280
C 0.812 -0.460 -0.031
C 2.301 1.641 -3.497
H -3.334 -2.553 2.314
H -1.778 1.317 2.562
H -3.549 -0.290 0.062
C 0.894 0.944 -0.032
O 3.030 2.817 -3.185
H 2.107 -1.053 -3.127
C 1.268 -1.152 -1.153
H 1.443 2.686 -1.159
H -2.284 -1.080 -0.883

### C[Si](C)(C)[C@H](Br)c1cccc([C@H](N)O[C@]23CCC[C@H]2CC3)c1S, C18H28BrNOSSi

Rotational constants (GHz): 0.382, 0.097, 0.091

51
C[Si](C)(C)[C@H](Br)c1cccc([C@H](N)O[C@]23CCC[C@H]2CC3)c1S C18H28BrNOSSi
H 4.025 -0.262 0.149
H 4.316 -3.196 -0.815
H -3.487 1.455 1.697
C 4.484 -2.641 2.401
C -1.154 -2.830 -0.775
C -3.199 3.809 -1.596
H 5.458 -2.381 1.982
N -2.973 0.583 1.654
H 0.562 2.452 -0.200
O -2.708 1.000 -0.658
H 2.576 -3.186 -1.099
H 4.511 -3.690 2.697
C 0.293 2.725 -1.224
H 1.390 -2.188 2.930
H 0.370 -4.149 -0.049
H -3.139 4.773 -2.098
H -2.500 2.752 -3.414
C -0.376 -1.130 1.293
C -1.391 -0.740 0.403
H -0.300 0.626 -1.515
H 2.268 -0.317 -0.011
C 3.346 -3.395 -0.356
C -2.994 2.546 -2.466
H -3.643 -0.165 1.529
C 1.459 -2.712 1.978
C -1.970 3.403 -0.755
H -1.140 0.365 2.882
H -1.284 1.354 0.776
Br 1.448 -4.609 2.503
H -2.559 -1.280 -1.293
Si 3.133 -2.328 1.157
H 4.335 -2.040 3.299
S 0.109 -0.060 2.624
H -3.867 1.922 -2.638
H -0.510 1.645 -2.930
C -2.055 0.614 0.542
H -0.250 4.754 -0.562
H 3.303 -4.454 -0.104
H -2.081 3.440 0.329
C 0.286 -2.358 1.117
H 1.221 2.888 -1.771
C 3.100 -0.526 0.665
H -4.125 3.763 -1.026
C -0.583 1.625 -1.841
C -0.618 3.956 -1.205
C -0.121 -3.194 0.074
H 3.000 0.130 1.530
H -1.462 -3.497 -1.567
C -2.017 1.988 -1.409
H -0.704 4.362 -2.217
C -1.781 -1.600 -0.616